**Bond dissociation enthalpies, computed (gas phase, 298.15 K, from a machine-learned potential, ±0.4 kcal/mol)**

COCNCC(F)(F)F

| bond | radicals formed | bond dissociation enthalpy (kcal/mol) |
| --- | --- | --- |
| C-F | COCNC[C](F)F + fluorine atom ([F]) | 128.0 |
| N-H | COC[N]CC(F)(F)F + hydrogen atom ([H]) | 98.2 |
| C-H | [CH2]OCNCC(F)(F)F + hydrogen atom ([H]) | 96.4 |
| C-H | CO[CH]NCC(F)(F)F + hydrogen atom ([H]) | 94.7 |
| C-C | [CH2]NCOC + F[C](F)F | 94.1 |
| C-H | COCN[CH]C(F)(F)F + hydrogen atom ([H]) | 92.9 |
| C-N | COC[NH] + [CH2]C(F)(F)F | 86.4 |
| C-N | [CH2]OC + [NH]CC(F)(F)F | 85.8 |
| C-O | methyl radical ([CH3]) + [O]CNCC(F)(F)F | 84.0 |
| C-O | methoxy radical (C[O]) + [CH2]NCC(F)(F)F | 83.5 |

N#CCC=CCS

| bond | radicals formed | bond dissociation enthalpy (kcal/mol) |
| --- | --- | --- |
| C-H | N#CC[C]=CCS + hydrogen atom ([H]) | 110.8 |
| C-H | N#CCC=[C]CS + hydrogen atom ([H]) | 108.8 |
| C-C | [C]#N + [CH2]C=CCS | 105.1 |
| C-C | [CH]=CCC#N + [CH2]S | 96.0 |
| C-C | [CH2]C#N + [CH]=CCS | 94.1 |
| S-H | N#CCC=CC[S] + hydrogen atom ([H]) | 87.7 |
| C-H | N#CCC=C[CH]S + hydrogen atom ([H]) | 83.2 |
| C-H | N#C[CH]C=CCS + hydrogen atom ([H]) | 81.6 |
| C-S | [CH2]C=CCC#N + sulfanyl radical ([SH]) | 60.5 |

OB(O)C(Cl)Cl

| bond | radicals formed | bond dissociation enthalpy (kcal/mol) |
| --- | --- | --- |
| B-O | hydroxyl radical ([OH]) + O[B]C(Cl)Cl | 150.1 |
| O-H | [O]B(O)C(Cl)Cl + hydrogen atom ([H]) | 117.1 |
| C-B | O[B]O + Cl[CH]Cl | 99.1 |
| C-H | OB(O)[C](Cl)Cl + hydrogen atom ([H]) | 87.3 |
| C-Cl | OB(O)[CH]Cl + chlorine atom ([Cl]) | 71.5 |

C1CCC2NCC2C1

| bond | radicals formed | bond dissociation enthalpy (kcal/mol) |
| --- | --- | --- |
| C-H | C1CCC2NC[C]2C1 + hydrogen atom ([H]) | 100.0 |
| C-H | [CH]1CCC2NCC2C1 + hydrogen atom ([H]) | 99.4 |
| C-H | [CH]1CCC2CNC2C1 + hydrogen atom ([H]) | 98.2 |
| C-H | [CH]1CCCC2CNC12 + hydrogen atom ([H]) | 98.0 |
| C-H | [CH]1CCCC2NCC12 + hydrogen atom ([H]) | 97.9 |
| C-H | [CH]1NC2CCCCC12 + hydrogen atom ([H]) | 95.2 |
| N-H | C1CCC2[N]CC2C1 + hydrogen atom ([H]) | 94.5 |
| C-H | C1CCC2CN[C]2C1 + hydrogen atom ([H]) | 93.4 |

COCOCCCl

| bond | radicals formed | bond dissociation enthalpy (kcal/mol) |
| --- | --- | --- |
| C-H | COCOC[CH]Cl + hydrogen atom ([H]) | 98.3 |
| C-H | [CH2]OCOCCCl + hydrogen atom ([H]) | 97.6 |
| C-H | CO[CH]OCCCl + hydrogen atom ([H]) | 97.2 |
| C-H | COCO[CH]CCl + hydrogen atom ([H]) | 92.9 |
| C-O | methoxy radical (C[O]) + [CH2]OCCCl | 89.2 |
| C-O | [CH2]OC + [O]CCCl | 88.9 |
| C-C | [CH2]OCOC + [CH2]Cl | 85.9 |
| C-Cl | [CH2]COCOC + chlorine atom ([Cl]) | 84.8 |
| C-O | COC[O] + [CH2]CCl | 84.4 |
| C-O | methyl radical ([CH3]) + [O]COCCCl | 83.6 |

O=CC1CCCC1O

| bond | radicals formed | bond dissociation enthalpy (kcal/mol) |
| --- | --- | --- |
| O-H | [O]C1CCCC1C=O + hydrogen atom ([H]) | 106.2 |
| C-H | O=CC1CC[CH]C1O + hydrogen atom ([H]) | 98.3 |
| C-H | O=CC1[CH]CCC1O + hydrogen atom ([H]) | 97.0 |
| C-H | O=CC1C[CH]CC1O + hydrogen atom ([H]) | 96.9 |
| C-O | O=CC1[CH]CCC1 + hydroxyl radical ([OH]) | 94.2 |
| C-H | O=CC1CCC[C]1O + hydrogen atom ([H]) | 93.3 |
| C-H | O=[C]C1CCCC1O + hydrogen atom ([H]) | 89.7 |
| C-H | O=C[C]1CCCC1O + hydrogen atom ([H]) | 86.6 |
| C-C | formyl radical ([CH]=O) + OC1[CH]CCC1 | 82.1 |